Computed positions (Å) and forces (kcal/mol/Å, ±0.2), a distorted molecule. Atoms in the order of the SMILES, hydrogens last

## O=CN(CCC(=O)O)C[N+](=O)[O-]

Energy above the relaxed shape: 75.6 kcal/mol

{"atoms": ["O", "C", "N", "C", "C", "C", "O", "O", "C", "N", "O", "O", "H", "H", "H", "H", "H", "H", "H", "H"],
 "positions": [[-2.736, -0.554, 0.15], [-1.952, 0.059, 0.85], [-0.573, -0.078, 0.512], [-0.048, -1.097, -0.345], [-0.169, -0.5, -1.618], [0.706, 0.739, -2.017], [1.619, 1.233, -1.269], [0.538, 1.151, -3.233], [0.34, 0.802, 1.466], [0.685, -0.176, 2.717], [1.487, 0.147, 3.444], [0.267, -1.42, 2.743], [-2.059, 0.832, 1.692], [0.914, -1.234, -0.142], [-0.539, -1.994, -0.081], [-1.114, -0.268, -2.058], [0.173, -1.386, -2.362], [1.155, 1.911, -3.43], [-0.082, 1.587, 2.032], [1.204, 1.045, 1.044]],
 "forces": [[-14.1, 15.8, 32.9], [57.6, -14.0, -43.1], [-1.7, 112.2, 135.2], [-64.5, 48.9, 47.4], [38.0, -28.3, -167.3], [84.4, -8.6, 101.9], [-72.2, -34.4, -49.1], [-2.3, 27.5, -37.9], [-107.7, -135.4, 17.3], [-87.4, -140.8, -109.4], [110.3, 82.6, 105.9], [-5.5, 76.6, -21.9], [-14.2, -25.6, -24.8], [95.2, -11.8, 25.9], [-20.7, -24.3, -13.8], [-26.1, -1.1, 12.3], [-8.2, 47.2, 20.4], [-17.9, -26.9, 14.4], [-26.9, 23.6, -5.3], [83.8, 16.7, -41.0]]}